Calculated bond dissociation enthalpy by substituent (gas phase, 298.15 K, ±0.02 eV)

substituent	molecule	product	bond dissociation enthalpy (eV)
2-hydroxyethyl	NCc1cccc(CCCO)c1	NCc1cc[c]c(CCCO)c1 + [H]	4.884
amino	NCc1cccc(CN)c1	NCc1[c]ccc(CN)c1 + [H]	4.886
hydroxymethyl	NCc1cccc(CCO)c1	NCc1cc[c]c(CCO)c1 + [H]	4.888
methyl	CCc1cccc(CN)c1	CCc1[c]ccc(CN)c1 + [H]	4.890
carbamoyl	NCc1cccc(CC(N)=O)c1	NCc1cc[c]c(CC(N)=O)c1 + [H]	4.898